Conformers of C=CCOC(=O)[C@@H](N)Cc1ccccc1, computed (isolated molecules, atoms numbered as in the SMILES, hydrogens last, machine-learned potential, ±0.4 kJ/mol)

conformer	shape	ΔE (kJ/mol)
1	C1-C2-C3-O4 -125°; C2-C3-O4-C5 -162°; C3-O4-C5-O6 -8°; O4-C5-C7-N8 143°; C5-C7-N8-H22 48°	0.00
2	C1-C2-C3-O4 119°; C2-C3-O4-C5 -179°; C3-O4-C5-O6 -6°; O4-C5-C7-N8 139°; C5-C7-N8-H22 -67°	1.62
3	C1-C2-C3-O4 117°; C2-C3-O4-C5 81°; C3-O4-C5-O6 -1°; O4-C5-C7-N8 153°; C5-C7-N8-H22 44°	4.82
4	C1-C2-C3-O4 115°; C2-C3-O4-C5 -86°; C3-O4-C5-O6 -5°; O4-C5-C7-N8 147°; C5-C7-N8-H22 166°	5.30